Acidities, calculated (isolated molecules, 298.15 K, from a machine-learned potential, ±0.4 kcal/mol):

Fc1c[nH]c(Cl)n1

| ion formed | atom | deprotonation enthalpy (kcal/mol) |
| --- | --- | --- |
| Fc1c[n-]c(Cl)n1 | N | 333.1 |

Fc1c[nH]c(S)n1

| ion formed | atom | deprotonation enthalpy (kcal/mol) |
| --- | --- | --- |
| Fc1c[nH]c([S-])n1 | S | 329.4 |
| Fc1c[n-]c(S)n1 | N | 336.6 |

Fc1c[nH]cn1

| ion formed | atom | deprotonation enthalpy (kcal/mol) |
| --- | --- | --- |
| Fc1c[n-]cn1 | N | 343.5 |

Fc1nc(Br)c[nH]1

| ion formed | atom | deprotonation enthalpy (kcal/mol) |
| --- | --- | --- |
| Fc1nc(Br)c[n-]1 | N | 329.7 |

Fc1nc(Cl)c[nH]1

| ion formed | atom | deprotonation enthalpy (kcal/mol) |
| --- | --- | --- |
| Fc1nc(Cl)c[n-]1 | N | 330.8 |

Fc1nc(S)c[nH]1

| ion formed | atom | deprotonation enthalpy (kcal/mol) |
| --- | --- | --- |
| Fc1nc(S)c[n-]1 | N | 332.2 |
| Fc1nc([S-])c[nH]1 | S | 343.0 |

N#Cc1c[nH]c(F)n1

| ion formed | atom | deprotonation enthalpy (kcal/mol) |
| --- | --- | --- |
| N#Cc1c[n-]c(F)n1 | N | 320.6 |

N#Cc1c[nH]c(N)n1

| ion formed | atom | deprotonation enthalpy (kcal/mol) |
| --- | --- | --- |
| N#Cc1c[n-]c(N)n1 | N | 330.7 |
| N#Cc1c[nH]c([NH-])n1 | N | 348.3 |